**Computed reaction thermochemistry (gas phase, 298.15 K, from a machine-learned potential, ±2 kJ/mol)**

reaction	type	heat of reaction (kJ/mol)	ΔG (kJ/mol)
C=CCC(O)CC1CCC1 + ClCl ⇌ C=CC(Cl)C(O)CC1CCC1 + Cl	chlorination of a saturated carbon	-132	-129
C=CCC(O)CC1CCC1 + Br ⇌ CC(Br)CC(O)CC1CCC1	addition of hydrogen bromide to the C=C bond	-83	-37
C=CCC(O)CC1CCC1 + O ⇌ CC(O)CC(O)CC1CCC1	addition of water to the C=C bond	-58	-10
C=CCC(O)CC1CCC1 + Br ⇌ OC(CCCBr)CC1CCC1	addition of hydrogen bromide to the C=C bond	-70	-25
C=CCC(O)CC1CCC1 + [H][H] ⇌ CCCC(O)CC1CCC1	hydrogenation of the C=C bond	-124	-90
C=CCC(O)CC1CCC1 ⇌ C=CCC(=O)CC1CCC1 + [H][H]	loss of hydrogen from the alcohol	60	22
C=CCC(O)CC1CCC1 + C ⇌ C=CCCO + CCC1CCC1	exchange of groups with methane	26	15
C=CCC(O)CC1CCC1 + Cl ⇌ CC(Cl)CC(O)CC1CCC1	addition of hydrogen chloride to the C=C bond	-71	-26
C=CCC(O)CC=O + C=CC=C ⇌ O=CCC(O)CC1CC=CCC1	Diels-Alder reaction with 1,3-butadiene	-160	-97
C=CCC(O)CC=O + OO ⇌ C=CCC(O)CC(=O)O + O	oxidation of the C(=O)-H group with hydrogen peroxide	-371	-366
C=CCC(O)CC=O + Cl ⇌ CC(Cl)CC(O)CC=O	addition of hydrogen chloride to the C=C bond	-70	-23
C=CCC(O)CC=O + Br ⇌ O=CCC(O)CCCBr	addition of hydrogen bromide to the C=C bond	-70	-24
C=CCC(O)CC=O + [H][H] ⇌ CCCC(O)CC=O	hydrogenation of the C=C bond	-124	-87
C=CCC(O)CC=O + O ⇌ CC(O)CC(O)CC=O	addition of water to the C=C bond	-56	-6
C=CCC(O)CC=O + O ⇌ C=CCC(O)CC(O)O	hydration of the carbonyl group	-28	21
C=CCC(O)CC=O + C#N ⇌ C=CCC(O)CC(O)C#N	addition of hydrogen cyanide to the carbonyl group	-59	-9
C=CCC(O)CCC + C=CC=C ⇌ CCCC(O)CC1CC=CCC1	Diels-Alder reaction with 1,3-butadiene	-158	-96
C=CCC(O)CCC + Br ⇌ CCCC(O)CC(C)Br	addition of hydrogen bromide to the C=C bond	-75	-30
C=CCC(O)CCC + O ⇌ CCCC(O)CC(C)O	addition of water to the C=C bond	-52	-4
C=CCC(O)CCC ⇌ C=CCC=CCC + O	loss of water	49	0
C=CCC(O)CCC + Cl ⇌ CCCC(O)CCCCl	addition of hydrogen chloride to the C=C bond	-55	-9
C=CCC(O)CCC + O ⇌ CCCC(O)CCCO	addition of water to the C=C bond	-35	14
C=CCC(O)CCC ⇌ C=CCC(=O)CCC + [H][H]	loss of hydrogen from the alcohol	64	26
C=CCC(O)CCC + Br ⇌ CCCC(O)CCCBr	addition of hydrogen bromide to the C=C bond	-68	-22
C=CCC(O)CF + Cl ⇌ CC(Cl)CC(O)CF	addition of hydrogen chloride to the C=C bond	-77	-32
C=CCC(O)CF ⇌ C=CC=CCF + O	loss of water	33	-14
C=CCC(O)CF + BrBr ⇌ OC(CF)CC(Br)CBr	addition of bromine to the C=C bond	-126	-78
C=CCC(O)CF + [H][H] ⇌ CCCC(O)CF	hydrogenation of the C=C bond	-127	-91
C=CCC(O)CF ⇌ C=CCC=CF + O	loss of water	48	0
C=CCC(O)CF + Br ⇌ CC(Br)CC(O)CF	addition of hydrogen bromide to the C=C bond	-85	-39
C=CCC(O)CF + C=CC=C ⇌ OC(CF)CC1CC=CCC1	Diels-Alder reaction with 1,3-butadiene	-162	-98
C=CCC(O)CF + C ⇌ C=CCCO + CCF	exchange of groups with methane	23	15
C=CCC(O)CSC + Br ⇌ CSCC(O)CCCBr	addition of hydrogen bromide to the C=C bond	-70	-26
C=CCC(O)CSC + Br ⇌ CSCC(O)CC(C)Br	addition of hydrogen bromide to the C=C bond	-80	-34
C=CCC(O)CSC ⇌ C=CCC=CSC + O	loss of water	50	1
C=CCC(O)CSC + C=CC=C ⇌ CSCC(O)CC1CC=CCC1	Diels-Alder reaction with 1,3-butadiene	-166	-103
C=CCC(O)CSC ⇌ C=CCC(=O)CSC + [H][H]	loss of hydrogen from the alcohol	67	29
C=CCC(O)CSC + C ⇌ C=CC + CSCC(C)O	exchange of groups with methane	10	2
C=CCC(O)CSC + O ⇌ CSCC(O)CC(C)O	addition of water to the C=C bond	-48	-1
C=CCC(O)CSC + BrBr ⇌ CSCC(O)CC(Br)CBr	addition of bromine to the C=C bond	-116	-67
C=CCC(O)[Si](C)(C)C ⇌ C=CCC(=O)[Si](C)(C)C + [H][H]	loss of hydrogen from the alcohol	78	40
C=CCC(O)[Si](C)(C)C + O ⇌ C[Si](C)(C)C(O)CCCO	addition of water to the C=C bond	-35	14
C=CCC(O)[Si](C)(C)C + O ⇌ CC(O)CC(O)[Si](C)(C)C	addition of water to the C=C bond	-54	-5
C=CCC(O)[Si](C)(C)C + BrBr ⇌ C[Si](C)(C)C(O)CC(Br)CBr	addition of bromine to the C=C bond	-121	-72
C=CCC(O)[Si](C)(C)C + Cl ⇌ C[Si](C)(C)C(O)CCCCl	addition of hydrogen chloride to the C=C bond	-55	-9
C=CCC(O)[Si](C)(C)C + Br ⇌ CC(Br)CC(O)[Si](C)(C)C	addition of hydrogen bromide to the C=C bond	-78	-33
C=CCC(O)[Si](C)(C)C + C ⇌ C=CC + CC(O)[Si](C)(C)C	exchange of groups with methane	18	8
C=CCC(O)[Si](C)(C)C + ClCl ⇌ C=CC(Cl)C(O)[Si](C)(C)C + Cl	chlorination of a saturated carbon	-130	-125